# Computed conformers of Nc1ccc(CC(=O)CF)cc1 (isolated molecules, atoms numbered as in the SMILES, hydrogens last, ±0.1 kcal/mol)

| conformer | shape | energy above the lowest (kcal/mol) |
| --- | --- | --- |
| 1 | H13-N1-C2-C3 -27°; C4-C5-C6-C7 -73°; C5-C6-C7-O8 103°; C6-C7-C9-F10 -21° | 0.00 |
| 2 | H13-N1-C2-C3 27°; C4-C5-C6-C7 -90°; C5-C6-C7-O8 1°; C6-C7-C9-F10 -4° | 1.20 |
| 3 | H13-N1-C2-C3 -27°; C4-C5-C6-C7 -114°; C5-C6-C7-O8 -99°; C6-C7-C9-F10 -174° | 1.80 |
| 4 | H13-N1-C2-C3 26°; C4-C5-C6-C7 110°; C5-C6-C7-O8 129°; C6-C7-C9-F10 -173° | 1.94 |